## Calculated enthalpies of isomers (isolated molecules, 298.15 K)

### C8H10FN3O3S2 (±0.7 kcal/mol)

isomer,enthalpy above the lowest of these (kcal/mol)
CS(=O)(=O)CC(=O)N[C@H]1Cc2[nH]nc(F)c2S1,0.0
N#C[C@]12C[C@]3(S(N)(=O)=O)[C@H](F)C[C@]13N[C@@H](O)S2,19.0

### C9H17N3O3S (±0.3 kcal/mol)

isomer,enthalpy above the lowest of these (kcal/mol)
CS[C@H]1CC[C@H](N(C)N)[C@@]1(C(C)=O)[N+](=O)[O-],0.0
CS[C@H]1CC[C@@H](N(C)N)[C@@]1(C(C)=O)[N+](=O)[O-],1.6
CS[C@H]1CC[C@@H](N(C)N)[C@]1(C(C)=O)[N+](=O)[O-],1.2
CS[C@H]1CC[C@H](N(C)N)[C@]1(C(C)=O)[N+](=O)[O-],0.7